# Geometry and vibrations (computed, isolated molecules, Å, at the energy minimum)

## CSc1ccc(C(N)=O)cn1, C7H8N2OS

Frequencies (harmonic, cm-1): 53, 73, 89, 142, 167, 225, 249, 297, 368, 380, 409, 462, 485, 535, 556, 639, 665, 734, 747, 778, 807, 859, 954, 983, 991, 1010, 1035, 1096, 1123, 1162, 1174, 1285, 1315, 1360, 1384, 1394, 1465, 1481, 1511, 1590, 1630, 1641, 1756, 3063, 3161, 3167, 3167, 3196, 3214, 3598, 3729
Zero-point energy: 379 kJ/mol
Entropy at 298.15 K (vibrations below 60 cm^-1 counted as 60): 430.4 J/(mol K)
Rotational constants (GHz): 3.017, 0.472, 0.411

19
CSc1ccc(C(N)=O)cn1 C7H8N2OS
C 1.5582 -0.3490 0.8284
H 2.1440 1.7119 0.9791
S 0.0870 3.1842 -0.2732
H -1.2616 -3.0795 0.4756
H -1.2846 -1.3025 -0.7339
H -0.2325 -4.4364 0.6785
H -1.3757 2.7205 -2.1212
C 1.4061 1.0034 0.6306
C 0.5692 -1.2224 0.3620
C -1.4597 3.2587 -1.1826
N -0.6770 0.6403 -0.5176
H -2.2689 2.8407 -0.5927
H -1.6380 4.3149 -1.3699
O 1.8468 -3.1474 0.8691
C 0.7589 -2.6851 0.5808
H 2.4216 -0.7605 1.3312
C -0.5123 -0.6730 -0.3091
C 0.2610 1.4555 -0.0467
N -0.3425 -3.4741 0.4116

## CSc1ccc(C2CC2)cn1, C9H11NS

Frequencies (harmonic, cm-1): 46, 75, 97, 139, 170, 201, 224, 332, 350, 395, 425, 477, 542, 620, 645, 747, 754, 782, 811, 830, 838, 912, 925, 954, 982, 985, 990, 1037, 1052, 1067, 1075, 1133, 1134, 1177, 1206, 1208, 1252, 1279, 1312, 1359, 1378, 1436, 1464, 1476, 1482, 1508, 1520, 1595, 1645, 3061, 3144, 3147, 3158, 3159, 3164, 3169, 3173, 3197, 3230, 3244
Zero-point energy: 472 kJ/mol
Entropy at 298.15 K (vibrations below 60 cm^-1 counted as 60): 427.6 J/(mol K)
Rotational constants (GHz): 3.424, 0.449, 0.411

22
CSc1ccc(C2CC2)cn1 C9H11NS
H 1.1205 2.6080 0.4368
C -1.1792 0.1707 -0.3708
H 1.7026 -3.7423 1.3598
H 1.5301 -5.2114 0.3652
C -0.0819 -1.9330 -0.0760
C -0.5569 3.1786 -0.8769
H -0.8032 3.9846 1.1784
C -1.0177 3.1360 0.5476
H -1.1719 2.6980 -1.6234
H -2.1302 -1.7239 -0.7218
H -0.0289 4.0559 -1.2166
N 1.0519 -1.3524 0.2938
H 2.0191 0.4268 0.6414
C 1.0766 -0.0132 0.3364
S -0.1692 -3.6889 -0.1437
H -1.9456 2.6280 0.7656
H 2.2254 -3.7269 -0.3344
C -1.2298 -1.2065 -0.4219
C 0.1435 2.2793 0.1103
H -2.0556 0.7481 -0.6368
C 0.0035 0.8088 0.0220
C 1.4968 -4.1244 0.3651

## CSc1ccc(C=O)nc1, C7H7NOS

Frequencies (harmonic, cm-1): 50, 84, 157, 158, 225, 248, 305, 348, 369, 425, 488, 554, 637, 711, 745, 752, 851, 852, 928, 976, 992, 998, 1024, 1036, 1124, 1144, 1248, 1293, 1320, 1359, 1394, 1402, 1479, 1493, 1509, 1597, 1617, 1756, 2980, 3050, 3143, 3153, 3186, 3202, 3215
Zero-point energy: 332 kJ/mol
Entropy at 298.15 K (vibrations below 60 cm^-1 counted as 60): 402.8 J/(mol K)
Rotational constants (GHz): 4.035, 0.568, 0.500

17
CSc1ccc(C=O)nc1 C7H7NOS
H -1.8288 1.5706 3.0013
C -1.4281 0.7953 1.0051
C -1.8919 0.5244 -0.2818
S 1.3583 -1.0348 -1.9772
H 3.5560 -1.7811 -1.7392
H 1.6573 -0.1975 0.8826
H 3.3047 -0.3577 -0.7163
C 0.2921 -0.3178 -0.7903
O -3.4771 1.6731 1.8292
C -1.0201 -0.0383 -1.1909
C -2.3169 1.3959 2.0296
N -0.1810 0.5397 1.4040
C 2.8717 -1.2987 -1.0460
C 0.6572 -0.0053 0.5223
H -1.3389 -0.2674 -2.1989
H -2.9157 0.7575 -0.5350
H 2.7013 -1.9581 -0.1986

## CSc1ccc(F)cn1, C6H6FNS

Frequencies (harmonic, cm-1): 66, 114, 178, 180, 315, 344, 386, 424, 440, 509, 627, 654, 741, 748, 838, 845, 929, 974, 984, 991, 1034, 1128, 1157, 1264, 1268, 1293, 1360, 1398, 1465, 1481, 1504, 1615, 1643, 3062, 3160, 3165, 3194, 3198, 3218
Zero-point energy: 286 kJ/mol
Entropy at 298.15 K (vibrations below 60 cm^-1 counted as 60): 379.2 J/(mol K)
Rotational constants (GHz): 4.151, 0.789, 0.666

15
CSc1ccc(F)cn1 C6H6FNS
S -0.1620 -0.9419 -2.0329
C 0.2449 -0.2751 -0.4567
H 2.9282 0.0817 1.5890
H -1.1516 1.2735 2.0464
C 0.9175 0.7375 1.9484
H -2.2630 -0.9707 -3.0569
C -1.9190 -0.5792 -2.1026
F 1.2023 1.2581 3.1509
H -2.4413 -1.0690 -1.2870
C 1.9205 0.1346 1.2046
H -2.0895 0.4915 -2.0532
C -0.3699 0.8058 1.4635
H 2.3127 -0.8660 -0.6541
N -0.7056 0.3037 0.2678
C 1.5758 -0.3845 -0.0272

## CSc1ccc(N)nc1, C6H8N2S

Frequencies (harmonic, cm-1): 37, 87, 168, 183, 256, 345, 377, 397, 419, 431, 508, 572, 650, 676, 728, 769, 836, 865, 961, 974, 986, 996, 1031, 1080, 1143, 1155, 1281, 1333, 1344, 1353, 1413, 1474, 1490, 1518, 1605, 1629, 1656, 3046, 3141, 3145, 3176, 3183, 3199, 3583, 3702
Zero-point energy: 352 kJ/mol
Entropy at 298.15 K (vibrations below 60 cm^-1 counted as 60): 390.1 J/(mol K)
Rotational constants (GHz): 4.038, 0.764, 0.709

17
CSc1ccc(N)nc1 C6H8N2S
H 0.0548 -1.7310 2.1260
H 2.9427 1.4307 -2.7269
C 0.5783 -1.0420 0.1602
H 1.4953 -1.6120 0.0971
N -1.7981 0.4043 0.2917
H -1.3450 1.1004 -1.5913
N -2.2206 -0.3647 2.4195
C -0.2206 -1.1153 1.2811
H -2.1876 -1.1811 3.0032
C -1.0041 0.4689 -0.7805
H 1.7285 2.1458 -1.6479
S 1.1650 -0.0862 -2.3737
H -3.1458 -0.0117 2.2441
H 2.8851 0.9424 -1.0223
C -1.4095 -0.3683 1.3056
C 2.2873 1.2427 -1.8792
C 0.1943 -0.2230 -0.9070

## CSc1ccc(NC(C)=O)cn1, C8H10N2OS

Frequencies (harmonic, cm-1): 23, 32, 62, 68, 126, 141, 175, 195, 289, 323, 352, 397, 414, 461, 515, 522, 584, 626, 648, 730, 747, 753, 853, 857, 916, 969, 982, 991, 1002, 1021, 1040, 1057, 1143, 1167, 1250, 1262, 1310, 1320, 1359, 1391, 1408, 1464, 1478, 1482, 1498, 1507, 1551, 1614, 1646, 1759, 3058, 3062, 3138, 3139, 3156, 3159, 3164, 3195, 3253, 3636
Zero-point energy: 451 kJ/mol
Entropy at 298.15 K (vibrations below 60 cm^-1 counted as 60): 468.6 J/(mol K)
Rotational constants (GHz): 3.083, 0.341, 0.308

22
CSc1ccc(NC(C)=O)cn1 C8H10N2OS
C -3.0715 3.4327 0.1386
H 0.5439 -1.0273 -2.0125
S -2.6449 2.5935 -1.3905
C 0.0702 -0.3496 -1.3230
H 3.0271 -2.6260 1.9013
H 2.4905 -4.0655 1.0192
C 2.9166 -3.0695 0.9141
H 3.8934 -3.1711 0.4500
C -0.8658 0.5752 -1.7428
O 1.9462 -2.5170 -1.1951
N -1.1528 1.4032 0.4838
H -0.0228 0.5059 1.9462
H 1.4719 -1.1620 1.5966
H -3.8290 4.1649 -0.1304
C 0.3930 -0.3887 0.0378
H -1.1417 0.6387 -2.7860
H -2.2025 3.9301 0.5569
N 1.3251 -1.2696 0.6085
C -0.2484 0.5082 0.8843
H -3.4711 2.7284 0.8612
C 2.0289 -2.2694 -0.0084
C -1.4564 1.4346 -0.8098